# Reaction thermochemistry (computed, gas phase, 298.15 K, machine-learned potential, ±3 kJ/mol)

| reaction | type | ΔH (kJ/mol) |
| --- | --- | --- |
| C#CC1CCC(N)CC1CO + chlorine, ClCl ⇌ C#CC1CCC(N)(Cl)CC1CO + hydrogen chloride, Cl | chlorination of a saturated carbon | -157.1 |
| C#CC1CCC(N)CC1CO + hydrogen, [H][H] ⇌ C=CC1CCC(N)CC1CO | hydrogenation of the C#C bond to C=C | -164.4 |
| C#CC1CCC(N)CC1CO ⇌ C#CC1CCC(N)CC1C=O + hydrogen, [H][H] | loss of hydrogen from the alcohol | 75.5 |
| C#CC1CCC(N)CC1CO ⇌ C#CC1CCC(N)CC1=C + water, O | loss of water | 33.4 |
| C#CC1CCC(N)CC1CO + methane, C ⇌ acetylene, C#C + CC1CCC(N)CC1CO | exchange of groups with methane | 35.6 |
| C#CC1CCC(N)CC1CO + methane, C ⇌ C#CC1CCC(N)CC1C + methanol, CO | exchange of groups with methane | 24.0 |
| C#CC1CCC(N)CC1CO + chlorine, ClCl ⇌ C#CC1CC(Cl)C(N)CC1CO + hydrogen chloride, Cl | chlorination of a saturated carbon | -130.7 |